Computed bond dissociation enthalpy by substituent (isolated molecules, 298.15 K, from a machine-learned potential, ±2 kJ/mol)

{"substituent": "phenyl", "molecule": "CS(=O)(=O)OCCCCc1ccccc1", "product": "CS(=O)(=O)OCCC[CH]c1ccccc1 + [H]", "bond_dissociation_enthalpy_kj_per_mol": 369}
{"substituent": "formyl", "molecule": "CS(=O)(=O)OCCCCC=O", "product": "CS(=O)(=O)OCCC[CH]C=O + [H]", "bond_dissociation_enthalpy_kj_per_mol": 384}
{"substituent": "amino", "molecule": "CS(=O)(=O)OCCCCN", "product": "CS(=O)(=O)OCCC[CH]N + [H]", "bond_dissociation_enthalpy_kj_per_mol": 385}
{"substituent": "chloro", "molecule": "CS(=O)(=O)OCCCCCl", "product": "CS(=O)(=O)OCCC[CH]Cl + [H]", "bond_dissociation_enthalpy_kj_per_mol": 408}
{"substituent": "acetoxy", "molecule": "CC(=O)OCCCCOS(C)(=O)=O", "product": "CC(=O)O[CH]CCCOS(C)(=O)=O + [H]", "bond_dissociation_enthalpy_kj_per_mol": 409}
{"substituent": "ethyl", "molecule": "CCCCCCOS(C)(=O)=O", "product": "CC[CH]CCCOS(C)(=O)=O + [H]", "bond_dissociation_enthalpy_kj_per_mol": 414}
{"substituent": "methylsulfonyl", "molecule": "CS(=O)(=O)CCCCOS(C)(=O)=O", "product": "CS(=O)(=O)[CH]CCCOS(C)(=O)=O + [H]", "bond_dissociation_enthalpy_kj_per_mol": 419}
{"substituent": "H", "molecule": "CCCCOS(C)(=O)=O", "product": "[CH2]CCCOS(C)(=O)=O + [H]", "bond_dissociation_enthalpy_kj_per_mol": 426}

{"substituent": "benzyl", "molecule": "CC(CCBr)Cc1ccccc1", "product": "CC(C[CH]Br)Cc1ccccc1 + [H]", "bond_dissociation_enthalpy_kj_per_mol": 410}
{"substituent": "tert-butyl", "molecule": "CC(CCBr)C(C)(C)C", "product": "CC(C[CH]Br)C(C)(C)C + [H]", "bond_dissociation_enthalpy_kj_per_mol": 410}
{"substituent": "aminomethyl", "molecule": "CC(CN)CCBr", "product": "CC(CN)C[CH]Br + [H]", "bond_dissociation_enthalpy_kj_per_mol": 411}
{"substituent": "isopropyl", "molecule": "CC(C)C(C)CCBr", "product": "CC(C)C(C)C[CH]Br + [H]", "bond_dissociation_enthalpy_kj_per_mol": 411}
{"substituent": "methyl", "molecule": "CC(C)CCBr", "product": "CC(C)C[CH]Br + [H]", "bond_dissociation_enthalpy_kj_per_mol": 411}
{"substituent": "amino", "molecule": "CC(N)CCBr", "product": "CC(N)C[CH]Br + [H]", "bond_dissociation_enthalpy_kj_per_mol": 412}
{"substituent": "hydroxymethyl", "molecule": "CC(CO)CCBr", "product": "CC(CO)C[CH]Br + [H]", "bond_dissociation_enthalpy_kj_per_mol": 412}
{"substituent": "acetamido", "molecule": "CC(=O)NC(C)CCBr", "product": "CC(=O)NC(C)C[CH]Br + [H]", "bond_dissociation_enthalpy_kj_per_mol": 413}
{"substituent": "hydroxy", "molecule": "CC(O)CCBr", "product": "CC(O)C[CH]Br + [H]", "bond_dissociation_enthalpy_kj_per_mol": 413}
{"substituent": "acetyl", "molecule": "CC(=O)C(C)CCBr", "product": "CC(=O)C(C)C[CH]Br + [H]", "bond_dissociation_enthalpy_kj_per_mol": 414}
{"substituent": "methylthio", "molecule": "CSC(C)CCBr", "product": "CSC(C)C[CH]Br + [H]", "bond_dissociation_enthalpy_kj_per_mol": 415}
{"substituent": "vinyl", "molecule": "C=CC(C)CCBr", "product": "C=CC(C)C[CH]Br + [H]", "bond_dissociation_enthalpy_kj_per_mol": 415}
{"substituent": "acetoxy", "molecule": "CC(=O)OC(C)CCBr", "product": "CC(=O)OC(C)C[CH]Br + [H]", "bond_dissociation_enthalpy_kj_per_mol": 415}
{"substituent": "dimethoxyphosphoryl", "molecule": "COP(=O)(OC)C(C)CCBr", "product": "COP(=O)(OC)C(C)C[CH]Br + [H]", "bond_dissociation_enthalpy_kj_per_mol": 415}
{"substituent": "ethynyl", "molecule": "C#CC(C)CCBr", "product": "C#CC(C)C[CH]Br + [H]", "bond_dissociation_enthalpy_kj_per_mol": 415}
{"substituent": "mercapto", "molecule": "CC(S)CCBr", "product": "CC(S)C[CH]Br + [H]", "bond_dissociation_enthalpy_kj_per_mol": 415}
{"substituent": "cyano", "molecule": "CC(C#N)CCBr", "product": "CC(C#N)C[CH]Br + [H]", "bond_dissociation_enthalpy_kj_per_mol": 415}
{"substituent": "bromo", "molecule": "CC(Br)CCBr", "product": "CC(Br)C[CH]Br + [H]", "bond_dissociation_enthalpy_kj_per_mol": 415}
{"substituent": "carbamoyl", "molecule": "CC(CCBr)C(N)=O", "product": "CC(C[CH]Br)C(N)=O + [H]", "bond_dissociation_enthalpy_kj_per_mol": 416}
{"substituent": "dimethylamino", "molecule": "CC(CCBr)N(C)C", "product": "CC(C[CH]Br)N(C)C + [H]", "bond_dissociation_enthalpy_kj_per_mol": 416}

{"substituent": "formyl", "molecule": "COC(=O)CNCC=O", "product": "COC(=O)CN[CH]C=O + [H]", "bond_dissociation_enthalpy_kj_per_mol": 318}
{"substituent": "vinyl", "molecule": "C=CCNCC(=O)OC", "product": "C=C[CH]NCC(=O)OC + [H]", "bond_dissociation_enthalpy_kj_per_mol": 327}
{"substituent": "ethynyl", "molecule": "C#CCNCC(=O)OC", "product": "C#C[CH]NCC(=O)OC + [H]", "bond_dissociation_enthalpy_kj_per_mol": 341}
{"substituent": "nitro", "molecule": "COC(=O)CNC[N+](=O)[O-]", "product": "COC(=O)CN[CH][N+](=O)[O-] + [H]", "bond_dissociation_enthalpy_kj_per_mol": 360}
{"substituent": "methylthio", "molecule": "COC(=O)CNCSC", "product": "COC(=O)CN[CH]SC + [H]", "bond_dissociation_enthalpy_kj_per_mol": 382}
{"substituent": "amino", "molecule": "COC(=O)CNCN", "product": "COC(=O)CN[CH]N + [H]", "bond_dissociation_enthalpy_kj_per_mol": 383}
{"substituent": "trifluoromethyl", "molecule": "COC(=O)CNCC(F)(F)F", "product": "COC(=O)CN[CH]C(F)(F)F + [H]", "bond_dissociation_enthalpy_kj_per_mol": 384}
{"substituent": "benzyl", "molecule": "COC(=O)CNCCc1ccccc1", "product": "COC(=O)CN[CH]Cc1ccccc1 + [H]", "bond_dissociation_enthalpy_kj_per_mol": 385}
{"substituent": "methylsulfonyl", "molecule": "COC(=O)CNCS(C)(=O)=O", "product": "COC(=O)CN[CH]S(C)(=O)=O + [H]", "bond_dissociation_enthalpy_kj_per_mol": 385}
{"substituent": "methyl", "molecule": "CCNCC(=O)OC", "product": "C[CH]NCC(=O)OC + [H]", "bond_dissociation_enthalpy_kj_per_mol": 386}
{"substituent": "isopropyl", "molecule": "COC(=O)CNCC(C)C", "product": "COC(=O)CN[CH]C(C)C + [H]", "bond_dissociation_enthalpy_kj_per_mol": 387}
{"substituent": "tert-butyl", "molecule": "COC(=O)CNCC(C)(C)C", "product": "COC(=O)CN[CH]C(C)(C)C + [H]", "bond_dissociation_enthalpy_kj_per_mol": 388}
{"substituent": "hydroxy", "molecule": "COC(=O)CNCO", "product": "COC(=O)CN[CH]O + [H]", "bond_dissociation_enthalpy_kj_per_mol": 389}
{"substituent": "aminomethyl", "molecule": "COC(=O)CNCCN", "product": "COC(=O)CN[CH]CN + [H]", "bond_dissociation_enthalpy_kj_per_mol": 390}
{"substituent": "acetamido", "molecule": "COC(=O)CNCNC(C)=O", "product": "COC(=O)CN[CH]NC(C)=O + [H]", "bond_dissociation_enthalpy_kj_per_mol": 397}
{"substituent": "methoxy", "molecule": "COCNCC(=O)OC", "product": "CO[CH]NCC(=O)OC + [H]", "bond_dissociation_enthalpy_kj_per_mol": 400}
{"substituent": "chloro", "molecule": "COC(=O)CNCCl", "product": "COC(=O)CN[CH]Cl + [H]", "bond_dissociation_enthalpy_kj_per_mol": 401}
{"substituent": "acetoxy", "molecule": "COC(=O)CNCOC(C)=O", "product": "COC(=O)CN[CH]OC(C)=O + [H]", "bond_dissociation_enthalpy_kj_per_mol": 404}
{"substituent": "bromo", "molecule": "COC(=O)CNCBr", "product": "COC(=O)CN[CH]Br + [H]", "bond_dissociation_enthalpy_kj_per_mol": 406}
{"substituent": "fluoro", "molecule": "COC(=O)CNCF", "product": "COC(=O)CN[CH]F + [H]", "bond_dissociation_enthalpy_kj_per_mol": 411}